# Calculated isomers (gas phase, 298.15 K)

## C12H12 (±0.2 kcal/mol)

| isomer | enthalpy above the lowest of these (kcal/mol) |
| --- | --- |
| C#C/C=C\CCc1ccccc1 | 0.0 |
| C#C/C=C/CCc1ccccc1 | 0.3 |

## C4H2ClN3O (±0.4 kcal/mol)

| isomer | enthalpy above the lowest of these (kcal/mol) |
| --- | --- |
| O=Cc1nncnc1Cl | 0.0 |
| C#CNc1noc(Cl)n1 | 37.0 |
| C#COc1nnc(Cl)[nH]1 | 39.9 |

## C12H19O3P (±0.3 kcal/mol)

| isomer | enthalpy above the lowest of these (kcal/mol) |
| --- | --- |
| COc1ccc([C@@H](O)[C@@H](O)CP(C)C)cc1 | 0.0 |
| COc1ccc([C@@H](O)[C@H](O)CP(C)C)cc1 | 0.1 |

## C19H33NO2S2 (±0.3 kcal/mol)

| isomer | enthalpy above the lowest of these (kcal/mol) |
| --- | --- |
| C[C@@H](CN[C@H]1CSCS[C@H]1C(=O)OC1CCCCCC1)C1CCC1 | 0.0 |
| C[C@@H](CN[C@H]1CSCS[C@@H]1C(=O)OC1CCCCCC1)C1CCC1 | 1.0 |
| C[C@@H](CN[C@@H]1CSCS[C@@H]1C(=O)OC1CCCCCC1)C1CCC1 | 1.3 |
| C[C@@H](CN[C@@H]1CSCS[C@H]1C(=O)OC1CCCCCC1)C1CCC1 | 3.7 |

## C14H13FO (±0.7 kcal/mol)

| isomer | enthalpy above the lowest of these (kcal/mol) |
| --- | --- |
| F[C@@H](Cc1ccccc1)Oc1ccccc1 | 0.0 |
| Fc1ccc(CCOc2ccccc2)cc1 | 7.7 |
| F[C@@H](COc1ccccc1)c1ccccc1 | 8.9 |
| C=CO[C@@H](/C=C\C#CC)c1ccc(F)cc1 | 69.3 |
| C=C[C@@H](O/C=C/C#CC)c1ccc(F)cc1 | 71.0 |
| C#CC[C@@H](/C=C/c1ccc(F)cc1)OC=C | 73.1 |

## C8H13NO2 (±0.5 kcal/mol)

| isomer | enthalpy above the lowest of these (kcal/mol) |
| --- | --- |
| C=CN[C@@H](C(=O)O)C1CCC1 | 0.0 |
| C#CCN(O)[C@H]1C[C@@H](OC)C1 | 88.6 |